Calculated geometry and vibrations (isolated molecules, Å, at the energy minimum):

COC(=O)[C@H](N)C(=O)NC[S@@](C)=O, C6H12N2O4S:

25
C6H12N2O4S
C -1.763 0.810 2.614
O -0.819 0.178 1.741
C -0.994 -1.147 1.597
O -1.828 -1.786 2.178
C 0.049 -1.710 0.645
N 1.420 -1.524 1.097
C -0.188 -1.086 -0.731
O -1.317 -0.895 -1.147
N 0.940 -0.800 -1.417
C 0.900 -0.085 -2.650
S 1.386 1.663 -2.415
C -0.000 2.148 -1.387
O 2.575 1.613 -1.524
H -2.772 0.648 2.245
H -1.678 0.403 3.618
H -1.512 1.864 2.603
H -0.156 -2.775 0.552
H 1.548 -0.586 1.459
H 1.643 -2.174 1.837
H 1.815 -0.907 -0.926
H -0.103 -0.128 -3.070
H 1.628 -0.484 -3.355
H -0.007 1.543 -0.482
H 0.160 3.194 -1.138
H -0.928 2.023 -1.942

Vibrational wavenumbers, cm⁻¹: 30, 43, 59, 62, 94, 100, 150, 183, 195, 232, 239, 256, 290, 303, 328, 341, 352, 389, 497, 517, 586, 651, 678, 685, 704, 766, 795, 843, 870, 913, 952, 960, 1016, 1062, 1101, 1112, 1143, 1186, 1203, 1221, 1234, 1264, 1292, 1305, 1314, 1341, 1404, 1444, 1454, 1477, 1480, 1496, 1509, 1559, 1666, 1747, 1814, 3047, 3068, 3076, 3107, 3148, 3153, 3156, 3158, 3182, 3510, 3577, 3604
Zero-point energy: 123.9 kcal/mol
Entropy at 298.15 K (vibrations below 60 cm^-1 counted as 60): 516.7 J/(mol K)
Rotational constants (GHz): 1.191, 0.420, 0.388

COC(=O)[C@H](N)C(=O)NCc1ccc(Cl)cc1, C11H13ClN2O3:

30
C11H13ClN2O3
C -2.747 -1.429 3.788
O -2.222 -0.183 3.307
C -2.202 -0.069 1.983
O -2.670 -0.872 1.214
C -1.515 1.204 1.521
N -2.142 1.787 0.346
C -0.046 0.834 1.257
O 0.536 0.029 1.964
N 0.504 1.485 0.215
C 1.853 1.206 -0.230
C 1.901 0.253 -1.398
C 2.610 0.574 -2.551
C 2.672 -0.311 -3.624
C 2.007 -1.523 -3.533
Cl 2.073 -2.633 -4.861
C 1.288 -1.865 -2.393
C 1.242 -0.976 -1.329
H -2.693 -1.368 4.868
H -3.773 -1.559 3.456
H -2.140 -2.250 3.416
H -1.511 1.926 2.337
H -2.942 2.342 0.615
H -2.488 1.035 -0.240
H -0.131 2.035 -0.344
H 2.341 2.143 -0.495
H 2.376 0.779 0.625
H 3.122 1.525 -2.619
H 3.223 -0.063 -4.519
H 0.778 -2.816 -2.344
H 0.695 -1.241 -0.434

Vibrational wavenumbers, cm⁻¹: 14, 19, 27, 51, 62, 99, 105, 150, 178, 214, 223, 244, 255, 288, 308, 335, 343, 371, 400, 414, 450, 517, 523, 587, 641, 662, 667, 693, 732, 751, 806, 824, 843, 851, 891, 899, 962, 970, 988, 1021, 1035, 1045, 1104, 1119, 1125, 1133, 1184, 1199, 1205, 1221, 1231, 1236, 1255, 1283, 1316, 1339, 1342, 1390, 1419, 1441, 1480, 1483, 1497, 1506, 1532, 1563, 1623, 1648, 1668, 1742, 1790, 3062, 3069, 3099, 3115, 3154, 3176, 3185, 3187, 3212, 3213, 3490, 3582, 3589
Zero-point energy: 148.2 kcal/mol
Entropy at 298.15 K (vibrations below 60 cm^-1 counted as 60): 556.2 J/(mol K)
Rotational constants (GHz): 0.819, 0.174, 0.158

COC(=O)CNC(=O)[C@H](C)N, C6H12N2O3:

23
C6H12N2O3
C 4.290 1.215 0.604
O 2.963 1.660 0.295
C 2.076 0.677 0.119
O 2.341 -0.496 0.192
C 0.711 1.235 -0.181
N -0.216 0.156 -0.370
C -1.537 0.398 -0.465
O -2.013 1.524 -0.456
C -2.427 -0.837 -0.545
C -3.086 -1.040 0.811
N -1.652 -2.025 -0.897
H 4.880 2.117 0.711
H 4.287 0.644 1.528
H 4.675 0.594 -0.199
H 0.400 1.882 0.641
H 0.777 1.872 -1.064
H 0.108 -0.798 -0.322
H -3.199 -0.589 -1.278
H -3.813 -1.850 0.762
H -2.333 -1.294 1.557
H -3.597 -0.131 1.118
H -2.173 -2.860 -0.669
H -1.463 -2.054 -1.890

Vibrational wavenumbers, cm⁻¹: 21, 48, 69, 87, 136, 148, 171, 213, 231, 252, 256, 295, 337, 400, 451, 541, 588, 625, 646, 701, 761, 871, 877, 931, 994, 1024, 1029, 1034, 1071, 1157, 1181, 1186, 1218, 1224, 1248, 1258, 1286, 1364, 1374, 1408, 1416, 1484, 1498, 1498, 1504, 1507, 1509, 1556, 1662, 1737, 1801, 3029, 3040, 3053, 3069, 3085, 3115, 3146, 3152, 3186, 3511, 3589, 3597
Zero-point energy: 120.7 kcal/mol
Entropy at 298.15 K (vibrations below 60 cm^-1 counted as 60): 469.3 J/(mol K)
Rotational constants (GHz): 2.523, 0.477, 0.430